**Bond strengths, computed (gas phase, 298.15 K, some bonds left out, ±0.02 eV)**

COC(O)(CBr)c1ccccc1

bond: radicals formed | bond dissociation enthalpy (eV)
C-Br: [CH2]C(O)(OC)c1ccccc1 + bromine atom, [Br] | 3.158
C-O: methoxy radical, C[O] + O[C](CBr)c1ccccc1 | 3.395
C-C: CO[C](O)c1ccccc1 + [CH2]Br | 3.487
C-O: methyl radical, [CH3] + [O]C(O)(CBr)c1ccccc1 | 3.769
C-O: CO[C](CBr)c1ccccc1 + hydroxyl radical, [OH] | 3.811
C-H: [CH2]OC(O)(CBr)c1ccccc1 + hydrogen atom, [H] | 4.240
C-H: COC(O)([CH]Br)c1ccccc1 + hydrogen atom, [H] | 4.407
O-H: COC([O])(CBr)c1ccccc1 + hydrogen atom, [H] | 4.786
C-H: COC(O)(CBr)c1c[c]ccc1 + hydrogen atom, [H] | 4.886
C-H: COC(O)(CBr)c1cc[c]cc1 + hydrogen atom, [H] | 4.897
C-H: COC(O)(CBr)c1[c]cccc1 + hydrogen atom, [H] | 4.937

COC(O)(CC#N)C(C)(C)C

C-C: CO[C](O)C(C)(C)C + [CH2]C#N | 3.408
C-O: methyl radical, [CH3] + CC(C)(C)C([O])(O)CC#N | 3.604
C-C: CO[C](O)CC#N + tert-butyl radical, C[C](C)C | 3.615
C-C: COC(O)(CC#N)[C](C)C + methyl radical, [CH3] | 3.648
C-O: methoxy radical, C[O] + CC(C)(C)[C](O)CC#N | 3.803
C-H: COC(O)([CH]C#N)C(C)(C)C + hydrogen atom, [H] | 4.038
C-H: [CH2]OC(O)(CC#N)C(C)(C)C + hydrogen atom, [H] | 4.206
C-O: CO[C](CC#N)C(C)(C)C + hydroxyl radical, [OH] | 4.273
C-H: [CH2]C(C)(C)C(O)(CC#N)OC + hydrogen atom, [H] | 4.378
O-H: COC([O])(CC#N)C(C)(C)C + hydrogen atom, [H] | 4.599
C-C: [CH2]C(O)(OC)C(C)(C)C + [C]#N | 5.209

COC(O)(CC#N)Cc1cccs1

C-C: CO[C](O)CC#N + [CH2]c1cccs1 | 3.286
C-C: CO[C](O)Cc1cccs1 + [CH2]C#N | 3.585
C-O: methyl radical, [CH3] + N#CCC([O])(O)Cc1cccs1 | 3.722
C-H: COC(O)([CH]c1cccs1)CC#N + hydrogen atom, [H] | 3.835
C-O: methoxy radical, C[O] + N#CC[C](O)Cc1cccs1 | 3.903
C-H: COC(O)([CH]C#N)Cc1cccs1 + hydrogen atom, [H] | 4.106
C-H: [CH2]OC(O)(CC#N)Cc1cccs1 + hydrogen atom, [H] | 4.223
C-O: CO[C](CC#N)Cc1cccs1 + hydroxyl radical, [OH] | 4.361
O-H: COC([O])(CC#N)Cc1cccs1 + hydrogen atom, [H] | 4.654
C-C: [CH2]C(O)(CC#N)OC + [c]1cccs1 | 4.786
C-H: COC(O)(CC#N)Cc1[c]ccs1 + hydrogen atom, [H] | 5.002
C-H: COC(O)(CC#N)Cc1c[c]cs1 + hydrogen atom, [H] | 5.016
C-H: COC(O)(CC#N)Cc1cc[c]s1 + hydrogen atom, [H] | 5.099
C-C: [CH2]C(O)(Cc1cccs1)OC + [C]#N | 5.269

COC(O)(CC(=O)O)Cc1ccc([N+](=O)[O-])cc1

C-N: COC(O)(CC(=O)O)Cc1cc[c]cc1 + O=[N+][O-] | 3.187
C-C: CO[C](O)CC(=O)O + [CH2]c1ccc([N+](=O)[O-])cc1 | 3.328
C-O: methyl radical, [CH3] + [O]C(O)(CC(=O)O)Cc1ccc([N+](=O)[O-])cc1 | 3.707
C-C: CO[C](O)Cc1ccc([N+](=O)[O-])cc1 + [CH2]C(=O)O | 3.728
C-O: methoxy radical, C[O] + O=C(O)C[C](O)Cc1ccc([N+](=O)[O-])cc1 | 3.830
C-H: COC(O)([CH]c1ccc([N+](=O)[O-])cc1)CC(=O)O + hydrogen atom, [H] | 3.893
C-C: [CH2]C(O)(Cc1ccc([N+](=O)[O-])cc1)OC + O=[C]O | 4.112
C-H: [CH2]OC(O)(CC(=O)O)Cc1ccc([N+](=O)[O-])cc1 + hydrogen atom, [H] | 4.161
C-H: COC(O)([CH]C(=O)O)Cc1ccc([N+](=O)[O-])cc1 + hydrogen atom, [H] | 4.230
C-O: CO[C](CC(=O)O)Cc1ccc([N+](=O)[O-])cc1 + hydroxyl radical, [OH] | 4.472
C-C: [CH2]C(O)(CC(=O)O)OC + O=[N+]([O-])c1cc[c]cc1 | 4.555
O-H: COC([O])(CC(=O)O)Cc1ccc([N+](=O)[O-])cc1 + hydrogen atom, [H] | 4.712
C-O: COC(O)(C[C]=O)Cc1ccc([N+](=O)[O-])cc1 + hydroxyl radical, [OH] | 4.814
O-H: COC(O)(CC([O])=O)Cc1ccc([N+](=O)[O-])cc1 + hydrogen atom, [H] | 4.827
C-H: COC(O)(CC(=O)O)Cc1[c]cc([N+](=O)[O-])cc1 + hydrogen atom, [H] | 4.911
C-H: COC(O)(CC(=O)O)Cc1c[c]c([N+](=O)[O-])cc1 + hydrogen atom, [H] | 5.009

COC(O)(CC(C)(C)C)OC

C-C: COC(O)(C[C](C)C)OC + methyl radical, [CH3] | 3.653
C-C: [CH2]C(O)(OC)OC + tert-butyl radical, C[C](C)C | 3.719
C-C: CO[C](O)OC + [CH2]C(C)(C)C | 3.769
C-O: methyl radical, [CH3] + COC([O])(O)CC(C)(C)C | 3.772
C-O: methoxy radical, C[O] + CO[C](O)CC(C)(C)C | 3.937
C-H: [CH2]OC(O)(CC(C)(C)C)OC + hydrogen atom, [H] | 4.190
C-H: COC(O)([CH]C(C)(C)C)OC + hydrogen atom, [H] | 4.351
C-O: CO[C](CC(C)(C)C)OC + hydroxyl radical, [OH] | 4.390
C-H: [CH2]C(C)(C)CC(O)(OC)OC + hydrogen atom, [H] | 4.426
O-H: COC([O])(CC(C)(C)C)OC + hydrogen atom, [H] | 4.793

COC(O)(CC(C)(C)C)SC

C-S: CO[C](O)CC(C)(C)C + C[S] | 2.939
C-S: COC(O)([S])CC(C)(C)C + methyl radical, [CH3] | 3.281
C-O: methoxy radical, C[O] + CS[C](O)CC(C)(C)C | 3.585
C-C: [CH2]C(O)(OC)SC + tert-butyl radical, C[C](C)C | 3.638
C-C: CO[C](O)SC + [CH2]C(C)(C)C | 3.676
C-C: COC(O)(C[C](C)C)SC + methyl radical, [CH3] | 3.687
C-O: CO[C](CC(C)(C)C)SC + hydroxyl radical, [OH] | 4.014
C-H: [CH2]SC(O)(CC(C)(C)C)OC + hydrogen atom, [H] | 4.099
C-H: COC(O)([CH]C(C)(C)C)SC + hydrogen atom, [H] | 4.230
C-H: [CH2]OC(O)(CC(C)(C)C)SC + hydrogen atom, [H] | 4.244
C-H: [CH2]C(C)(C)CC(O)(OC)SC + hydrogen atom, [H] | 4.385

COC(O)(CC(C)C)c1ccccc1

C-O: methoxy radical, C[O] + CC(C)C[C](O)c1ccccc1 | 3.372
C-C: CO[C](O)c1ccccc1 + [CH2]C(C)C | 3.428
C-O: methyl radical, [CH3] + CC(C)CC([O])(O)c1ccccc1 | 3.613
C-C: C[CH]CC(O)(OC)c1ccccc1 + methyl radical, [CH3] | 3.764
C-C: [CH2]C(O)(OC)c1ccccc1 + isopropyl radical, C[CH]C | 3.832
C-O: CO[C](CC(C)C)c1ccccc1 + hydroxyl radical, [OH] | 3.928
C-H: COC(O)(C[C](C)C)c1ccccc1 + hydrogen atom, [H] | 4.157
C-H: [CH2]OC(O)(CC(C)C)c1ccccc1 + hydrogen atom, [H] | 4.222
C-H: COC(O)([CH]C(C)C)c1ccccc1 + hydrogen atom, [H] | 4.324
C-C: CO[C](O)CC(C)C + phenyl radical, [c]1ccccc1 | 4.370
C-H: [CH2]C(C)CC(O)(OC)c1ccccc1 + hydrogen atom, [H] | 4.411
O-H: COC([O])(CC(C)C)c1ccccc1 + hydrogen atom, [H] | 4.589
C-H: COC(O)(CC(C)C)c1c[c]ccc1 + hydrogen atom, [H] | 4.879
C-H: COC(O)(CC(C)C)c1cc[c]cc1 + hydrogen atom, [H] | 4.894
C-H: COC(O)(CC(C)C)c1[c]cccc1 + hydrogen atom, [H] | 4.924

COC(O)(CC(F)(F)F)SC

C-S: CO[C](O)CC(F)(F)F + C[S] | 3.002
C-S: COC(O)([S])CC(F)(F)F + methyl radical, [CH3] | 3.327
C-O: methoxy radical, C[O] + CS[C](O)CC(F)(F)F | 3.618
C-C: CO[C](O)SC + [CH2]C(F)(F)F | 3.795
C-O: CO[C](CC(F)(F)F)SC + hydroxyl radical, [OH] | 4.057
C-H: [CH2]SC(O)(CC(F)(F)F)OC + hydrogen atom, [H] | 4.064
C-H: [CH2]OC(O)(CC(F)(F)F)SC + hydrogen atom, [H] | 4.254
C-C: [CH2]C(O)(OC)SC + F[C](F)F | 4.264
C-H: COC(O)([CH]C(F)(F)F)SC + hydrogen atom, [H] | 4.497
C-F: COC(O)(C[C](F)F)SC + fluorine atom, [F] | 5.472